Conformers (computed, gas phase, atoms numbered as in the SMILES, hydrogens last, machine-learned potential, ±0.004 eV)

N#Cc1[nH]ncc1NCOCc1cccnn1

{"conformer": "1", "shape": "C6-C7-N8-C9 -18°; C7-N8-C9-O10 -57°; N8-C9-O10-C11 -78°; C9-O10-C11-C12 71°; O10-C11-C12-C13 66°", "delta_e_ev": 0.000}
{"conformer": "2", "shape": "C6-C7-N8-C9 9°; C7-N8-C9-O10 59°; N8-C9-O10-C11 50°; C9-O10-C11-C12 60°; O10-C11-C12-C13 86°", "delta_e_ev": 0.019}
{"conformer": "3", "shape": "C6-C7-N8-C9 -160°; C7-N8-C9-O10 56°; N8-C9-O10-C11 50°; C9-O10-C11-C12 58°; O10-C11-C12-C13 81°", "delta_e_ev": 0.020}
{"conformer": "4", "shape": "C6-C7-N8-C9 -170°; C7-N8-C9-O10 66°; N8-C9-O10-C11 160°; C9-O10-C11-C12 62°; O10-C11-C12-C13 67°", "delta_e_ev": 0.092}
{"conformer": "5", "shape": "C6-C7-N8-C9 -23°; C7-N8-C9-O10 76°; N8-C9-O10-C11 70°; C9-O10-C11-C12 -171°; O10-C11-C12-C13 43°", "delta_e_ev": 0.112}

N#Cc1[nH]nnc1[C@@H](N)NO

{"conformer": "1", "shape": "N6-C7-C8-N9 50°; C7-C8-N9-H14 -55°; C7-C8-N10-O11 -73°; C8-N10-O11-H17 131°", "delta_e_ev": 0.000}
{"conformer": "2", "shape": "N6-C7-C8-N9 -169°; C7-C8-N9-H14 74°; C7-C8-N10-O11 163°; C8-N10-O11-H17 127°", "delta_e_ev": 0.009}
{"conformer": "3", "shape": "N6-C7-C8-N9 -43°; C7-C8-N9-H14 48°; C7-C8-N10-O11 55°; C8-N10-O11-H17 123°", "delta_e_ev": 0.024}
{"conformer": "4", "shape": "N6-C7-C8-N9 -128°; C7-C8-N9-H14 73°; C7-C8-N10-O11 -70°; C8-N10-O11-H17 100°", "delta_e_ev": 0.057}

17
N#Cc1[nH]nnc1[C@@H](N)NO conformer 1, 0.000 eV
N -0.342 -1.835 -2.628
C 0.260 -1.186 -1.882
C 0.983 -0.354 -0.994
N 2.184 0.195 -1.315
N 2.638 0.967 -0.332
N 1.753 0.935 0.625
C 0.715 0.136 0.265
C -0.435 -0.087 1.206
N -0.989 1.136 1.760
N -1.443 -0.903 0.564
O -2.105 -0.078 -0.410
H 2.717 0.090 -2.162
H -0.065 -0.691 2.038
H -0.254 1.674 2.201
H -1.361 1.698 1.004
H -2.164 -1.066 1.260
H -2.093 -0.630 -1.198

17
N#Cc1[nH]nnc1[C@@H](N)NO conformer 2, 0.009 eV
N -1.120 3.305 -0.890
C -0.951 2.389 -0.203
C -0.756 1.336 0.727
N -0.969 1.513 2.057
N -0.722 0.401 2.743
N -0.350 -0.506 1.884
C -0.356 0.022 0.632
C 0.015 -0.796 -0.564
N 0.165 0.049 -1.716
N 1.233 -1.531 -0.212
O 1.344 -2.595 -1.170
H -1.274 2.344 2.534
H -0.795 -1.501 -0.776
H 1.030 0.571 -1.650
H 0.214 -0.518 -2.550
H 1.062 -2.005 0.671
H 2.231 -2.478 -1.515

17
N#Cc1[nH]nnc1[C@@H](N)NO conformer 3, 0.024 eV
N -0.011 3.422 0.780
C -0.458 2.418 0.415
C -1.013 1.192 -0.025
N -2.191 1.092 -0.690
N -2.466 -0.176 -0.992
N -1.487 -0.904 -0.533
C -0.573 -0.106 0.075
C 0.701 -0.657 0.633
N 0.422 -1.879 1.336
N 1.700 -0.880 -0.427
O 1.868 0.370 -1.118
H -2.827 1.823 -0.959
H 1.140 0.074 1.311
H -0.160 -2.490 0.778
H 1.283 -2.356 1.563
H 1.265 -1.481 -1.124
H 2.808 0.539 -1.024

17
N#Cc1[nH]nnc1[C@@H](N)NO conformer 4, 0.057 eV
N -3.374 1.033 0.871
C -2.245 0.828 1.024
C -0.872 0.574 1.263
N -0.229 0.984 2.384
N 1.048 0.609 2.373
N 1.248 -0.050 1.264
C 0.095 -0.100 0.549
C -0.041 -0.774 -0.786
N -0.636 0.170 -1.710
N 1.245 -1.365 -1.135
O 2.156 -0.298 -1.429
H -0.594 1.507 3.162
H -0.724 -1.621 -0.682
H 0.052 0.870 -1.956
H -0.927 -0.295 -2.559
H 1.145 -1.832 -2.029
H 2.652 -0.239 -0.605

N#Cc1c(Br)n[nH]c1S(N)(=O)=O

{"conformer": "1", "shape": "N7-C8-S9-N10 131°; C8-S9-N10-H14 73°", "delta_e_ev": 0.000}
{"conformer": "2", "shape": "N7-C8-S9-N10 128°; C8-S9-N10-H14 -107°", "delta_e_ev": 0.026}
{"conformer": "3", "shape": "N7-C8-S9-N10 0°; C8-S9-N10-H14 117°", "delta_e_ev": 0.155}

15
N#Cc1c(Br)n[nH]c1S(N)(=O)=O conformer 1, 0.000 eV
N -2.642 0.883 -1.316
C -1.500 0.885 -1.126
C -0.118 0.845 -0.817
C 0.907 1.767 -1.127
Br 0.727 3.323 -2.116
N 2.072 1.404 -0.615
N 1.807 0.255 0.029
C 0.524 -0.122 -0.062
S -0.047 -1.621 0.666
N -1.371 -1.245 1.501
O 0.979 -1.962 1.593
O -0.452 -2.473 -0.391
H 2.534 -0.234 0.526
H -2.189 -1.045 0.944
H -1.231 -0.660 2.310

15
N#Cc1c(Br)n[nH]c1S(N)(=O)=O conformer 2, 0.026 eV
N -0.976 -2.784 1.146
C -0.795 -1.961 0.352
C -0.576 -0.930 -0.595
C -1.108 -0.789 -1.896
Br -2.248 -1.972 -2.753
N -0.706 0.328 -2.482
N 0.080 0.915 -1.567
C 0.191 0.210 -0.430
S 1.219 0.773 0.876
N 0.240 0.757 2.158
O 2.223 -0.209 1.079
O 1.511 2.124 0.526
H 0.520 1.801 -1.757
H -0.057 1.662 2.484
H 0.481 0.076 2.861

15
N#Cc1c(Br)n[nH]c1S(N)(=O)=O conformer 3, 0.155 eV
N -3.264 0.672 1.376
C -2.402 0.556 0.612
C -1.362 0.420 -0.341
C -1.424 0.647 -1.736
Br -2.914 1.190 -2.693
N -0.265 0.426 -2.332
N 0.553 0.055 -1.334
C -0.048 0.035 -0.133
S 0.779 -0.418 1.350
N 2.280 -0.726 0.757
O 0.847 0.740 2.169
O 0.211 -1.640 1.796
H 1.515 -0.176 -1.516
H 2.963 -0.086 1.139
H 2.532 -1.696 0.888